Reaction thermochemistry, computed (isolated molecules, 298.15 K, from a machine-learned potential, ±3 kJ/mol):

| reaction | ΔH (kJ/mol) |
| --- | --- |
| C#CCCc1cccc(S)c1 + chlorine (ClCl) -> C#CCCc1cc(S)ccc1Cl + hydrogen chloride (Cl) | -125 |
| C#CCCc1cccc(S)c1 + methane (C) -> acetylene (C#C) + CCCc1cccc(S)c1 | 29 |
| C#CCCc1cccc(S)c1 + hydrogen ([H][H]) -> C=CCCc1cccc(S)c1 | -167 |
| C#CCCc1cccc(S)c1 + nitric acid (O[N+](=O)[O-]) -> C#CCCc1cc(S)cc([N+](=O)[O-])c1 + water (O) | -126 |
| C#CCCc1cccc(S)c1 + chlorine (ClCl) -> C#CCC(Cl)c1cccc(S)c1 + hydrogen chloride (Cl) | -121 |
| C#CCCc1cccc(S)c1 + chlorine (ClCl) -> C#CCCc1cc(S)cc(Cl)c1 + hydrogen chloride (Cl) | -122 |
| C#CCCc1cccc(S)c1 + chlorine (ClCl) -> C#CC(Cl)Cc1cccc(S)c1 + hydrogen chloride (Cl) | -113 |
| C#CCCc1cccc(S)c1 + nitric acid (O[N+](=O)[O-]) -> C#CCCc1ccc([N+](=O)[O-])c(S)c1 + water (O) | -116 |
| CC(=O)c1ccc(Br)[nH]1 + methanol (CO) -> COC(C)(O)c1ccc(Br)[nH]1 | -14 |
| CC(=O)c1ccc(Br)[nH]1 + chlorine (ClCl) -> O=C(CCl)c1ccc(Br)[nH]1 + hydrogen chloride (Cl) | -100 |
| CC(=O)c1ccc(Br)[nH]1 + nitric acid (O[N+](=O)[O-]) -> CC(=O)c1[nH]c(Br)cc1[N+](=O)[O-] + water (O) | -102 |
| CC(=O)c1ccc(Br)[nH]1 + methylamine (CN) -> CN=C(C)c1ccc(Br)[nH]1 + water (O) | -3 |
| CC(=O)c1ccc(Br)[nH]1 + water (O) -> CC(O)(O)c1ccc(Br)[nH]1 | 3 |
| CC(=O)c1ccc(Br)[nH]1 + methane (C) -> acetaldehyde (CC=O) + Cc1ccc(Br)[nH]1 | 62 |
| CC(=O)c1ccc(Br)[nH]1 + hydroxylamine (NO) -> CC(=NO)c1ccc(Br)[nH]1 + water (O) | -41 |
| CC(=O)c1ccc(Br)[nH]1 + hydrogen chloride (Cl) -> CC(=O)c1ccc(Cl)[nH]1 + hydrogen bromide (Br) | 5 |
| CSC1CCC(=O)C(S)C1 + hydrogen cyanide (C#N) -> CSC1CCC(O)(C#N)C(S)C1 | -65 |
| CSC1CCC(=O)C(S)C1 + hydrogen ([H][H]) -> CSC1CCC(O)C(S)C1 | -77 |
| CSC1CCC(=O)C(S)C1 + chlorine (ClCl) -> CSC1(Cl)CCC(=O)C(S)C1 + hydrogen chloride (Cl) | -130 |
| CSC1CCC(=O)C(S)C1 + hydroxylamine (NO) -> CSC1CCC(=NO)C(S)C1 + water (O) | -43 |
| CSC1CCC(=O)C(S)C1 + methanol (CO) -> COC1(O)CCC(SC)CC1S | -34 |
| CSC1CCC(=O)C(S)C1 + methylamine (CN) -> CN=C1CCC(SC)CC1S + water (O) | -5 |
| CSC1CCC(=O)C(S)C1 + hydrogen peroxide (OO) -> CS(=O)C1CCC(=O)C(S)C1 + water (O) | -215 |
| CSC1CCC(=O)C(S)C1 + chlorine (ClCl) -> CSC1CCC(=O)C(S)C1Cl + hydrogen chloride (Cl) | -118 |
| CC(C)CN=CCC(=O)O + hydrogen ([H][H]) -> CC(C)CNCCC(=O)O | -83 |
| CC(C)CN=CCC(=O)O + chlorine (ClCl) -> CC(C)(Cl)CN=CCC(=O)O + hydrogen chloride (Cl) | -138 |
| CC(C)CN=CCC(=O)O + chlorine (ClCl) -> CC(C)CN=CC(Cl)C(=O)O + hydrogen chloride (Cl) | -95 |
| CC(C)CN=CCC(=O)O + methylamine (CN) -> CNC(=O)CC=NCC(C)C + water (O) | -29 |
| CC(C)CN=CCC(=O)O + methane (C) -> acetic acid (CC(=O)O) + CC=NCC(C)C | 10 |
| CC(C)CN=CCC(=O)O + methane (C) -> isobutane (CC(C)C) + CN=CCC(=O)O | 25 |
| CC(C)CN=CCC(=O)O -> CC=NCC(C)C + carbon dioxide (O=C=O) | -29 |
| CC(C)CN=CCC(=O)O + methanol (CO) -> COC(=O)CC=NCC(C)C + water (O) | -14 |
| C[N+]([O-])=Cc1ccc(F)cc1 + nitric acid (O[N+](=O)[O-]) -> C[N+]([O-])=Cc1ccc(F)c([N+](=O)[O-])c1 + water (O) | -97 |
| C[N+]([O-])=Cc1ccc(F)cc1 + nitric acid (O[N+](=O)[O-]) -> C[N+]([O-])=Cc1ccc(F)cc1[N+](=O)[O-] + water (O) | -105 |
| C[N+]([O-])=Cc1ccc(F)cc1 + chlorine (ClCl) -> C[N+]([O-])=Cc1ccc(F)c(Cl)c1 + hydrogen chloride (Cl) | -111 |
| C[N+]([O-])=Cc1ccc(F)cc1 + methane (C) -> C=[N+](C)[O-] + Cc1ccc(F)cc1 | 44 |
| C[N+]([O-])=Cc1ccc(F)cc1 + chlorine (ClCl) -> [O-][N+](=Cc1ccc(F)cc1)CCl + hydrogen chloride (Cl) | -102 |
| C[N+]([O-])=Cc1ccc(F)cc1 + chlorine (ClCl) -> C[N+]([O-])=Cc1ccc(F)cc1Cl + hydrogen chloride (Cl) | -118 |
| O=Cc1nc(C(F)(F)F)co1 + nitric acid (O[N+](=O)[O-]) -> O=Cc1nc(C(F)(F)F)c([N+](=O)[O-])o1 + water (O) | -60 |
| O=Cc1nc(C(F)(F)F)co1 + chlorine (ClCl) -> O=Cc1nc(C(F)(F)F)c(Cl)o1 + hydrogen chloride (Cl) | -95 |
| O=Cc1nc(C(F)(F)F)co1 + water (O) -> OC(O)c1nc(C(F)(F)F)co1 | -31 |
| O=Cc1nc(C(F)(F)F)co1 + methanol (CO) -> COC(O)c1nc(C(F)(F)F)co1 | -53 |
| O=Cc1nc(C(F)(F)F)co1 + hydroxylamine (NO) -> ON=Cc1nc(C(F)(F)F)co1 + water (O) | -66 |
| O=Cc1nc(C(F)(F)F)co1 + hydrogen ([H][H]) -> OCc1nc(C(F)(F)F)co1 | -86 |
| O=Cc1nc(C(F)(F)F)co1 + hydrogen cyanide (C#N) -> N#CC(O)c1nc(C(F)(F)F)co1 | -47 |
| O=Cc1nc(C(F)(F)F)co1 + methylamine (CN) -> CN=Cc1nc(C(F)(F)F)co1 + water (O) | -36 |
| CSC1CCCC(O)O1 + chlorine (ClCl) -> CSC1CCC(Cl)C(O)O1 + hydrogen chloride (Cl) | -125 |
| CSC1CCCC(O)O1 + chlorine (ClCl) -> CSC1(Cl)CCCC(O)O1 + hydrogen chloride (Cl) | -135 |
| CSC1CCCC(O)O1 + hydrogen peroxide (OO) -> CS(=O)C1CCCC(O)O1 + water (O) | -215 |
| CSC1CCCC(O)O1 -> CSC1CCCC(=O)O1 + hydrogen ([H][H]) | 32 |
| CSC1CCCC(O)O1 -> CSC1CCC=CO1 + water (O) | 55 |
| CC(=O)NC(N)C(=O)NCc1ccco1 + nitric acid (O[N+](=O)[O-]) -> CC(=O)NC(N)C(=O)NCc1cc([N+](=O)[O-])co1 + water (O) | -113 |
| CC(=O)NC(N)C(=O)NCc1ccco1 + chlorine (ClCl) -> CC(=O)NC(N)C(=O)NCc1occc1Cl + hydrogen chloride (Cl) | -110 |
| CC(=O)NC(N)C(=O)NCc1ccco1 + chlorine (ClCl) -> CC(=O)NC(N)C(=O)NC(Cl)c1ccco1 + hydrogen chloride (Cl) | -118 |
| CC(=O)NC(N)C(=O)NCc1ccco1 + methane (C) -> CNC(=O)C(N)NC(C)=O + 2-methylfuran (Cc1ccco1) | 8 |
| CC(=O)NC(N)C(=O)NCc1ccco1 + water (O) -> CC(=O)NC(N)C(=O)O + 2-aminomethylfuran (NCc1ccco1) | 35 |
| CC(=O)NC(N)C(=O)NCc1ccco1 + water (O) -> acetic acid (CC(=O)O) + NC(N)C(=O)NCc1ccco1 | 28 |
| CC(=O)NC(N)C(=O)NCc1ccco1 + chlorine (ClCl) -> CC(=O)NC(N)(Cl)C(=O)NCc1ccco1 + hydrogen chloride (Cl) | -120 |
| CC(=O)NC(N)C(=O)NCc1ccco1 + methane (C) -> ethane (CC) + NC(NC=O)C(=O)NCc1ccco1 | 37 |